## Calculated electron affinities of radicals (isolated molecules, 298.15 K, ±0.02 eV)

radical	anion	electron affinity (eV)
[NH]Cc1cc(Cc2ccccc2)cc(F)n1	[NH-]Cc1cc(Cc2ccccc2)cc(F)n1	1.233
CC([CH]S(C)(=O)=O)c1ccccc1	CC([CH-]S(C)(=O)=O)c1ccccc1	2.117
[CH2]S(=O)(=O)CC(C)c1ccccc1	[CH2-]S(=O)(=O)CC(C)c1ccccc1	2.270
CC(C)c1ccc2cc([O])oc2c1	CC(C)c1ccc2cc([O-])oc2c1	2.286
CN(C=CC[NH])CN	CN(C=CC[NH-])CN	0.823
CN(C=CCN)C[NH]	CN(C=CCN)C[NH-]	1.344